# Bond dissociation enthalpy by substituent (calculated, isolated molecules, 298.15 K, machine-learned potential, ±0.5 kcal/mol)

substituent	molecule	product	bond dissociation enthalpy (kcal/mol)
formyl	CNC(=O)NCC=O	CNC(=O)N[CH]C=O + [H]	78.2
acetyl	CNC(=O)NCC(C)=O	CNC(=O)N[CH]C(C)=O + [H]	79.8
vinyl	C=CCNC(=O)NC	C=C[CH]NC(=O)NC + [H]	80.0
ethynyl	C#CCNC(=O)NC	C#C[CH]NC(=O)NC + [H]	82.0
carboxy	CNC(=O)NCC(=O)O	CNC(=O)N[CH]C(=O)O + [H]	82.6
methoxycarbonyl	CNC(=O)NCC(=O)OC	CNC(=O)N[CH]C(=O)OC + [H]	83.1
carbamoyl	CNC(=O)NCC(N)=O	CNC(=O)N[CH]C(N)=O + [H]	84.3
cyano	CNC(=O)NCC#N	CNC(=O)N[CH]C#N + [H]	84.4
phenyl	CNC(=O)NCc1ccccc1	CNC(=O)N[CH]c1ccccc1 + [H]	85.0
nitro	CNC(=O)NC[N+](=O)[O-]	CNC(=O)N[CH][N+](=O)[O-] + [H]	88.3
dimethylamino	CNC(=O)NCN(C)C	CNC(=O)N[CH]N(C)C + [H]	90.9
methylthio	CNC(=O)NCSC	CNC(=O)N[CH]SC + [H]	91.8
cyclopropyl	CNC(=O)NCC1CC1	CNC(=O)N[CH]C1CC1 + [H]	92.1
amino	CNC(=O)NCN	CNC(=O)N[CH]N + [H]	92.3
methyl	CCNC(=O)NC	C[CH]NC(=O)NC + [H]	92.7
mercapto	CNC(=O)NCS	CNC(=O)N[CH]S + [H]	92.8
aminomethyl	CNC(=O)NCCN	CNC(=O)N[CH]CN + [H]	92.9
ethyl	CCCNC(=O)NC	CC[CH]NC(=O)NC + [H]	93.3
methylsulfonyl	CNC(=O)NCS(C)(=O)=O	CNC(=O)N[CH]S(C)(=O)=O + [H]	93.3
H	CNC(=O)NC	[CH2]NC(=O)NC + [H]	93.5
isopropyl	CNC(=O)NCC(C)C	CNC(=O)N[CH]C(C)C + [H]	93.6
tert-butyl	CNC(=O)NCC(C)(C)C	CNC(=O)N[CH]C(C)(C)C + [H]	94.0
trifluoromethyl	CNC(=O)NCC(F)(F)F	CNC(=O)N[CH]C(F)(F)F + [H]	94.3
benzyl	CNC(=O)NCCc1ccccc1	CNC(=O)N[CH]Cc1ccccc1 + [H]	94.4
hydroxymethyl	CNC(=O)NCCO	CNC(=O)N[CH]CO + [H]	94.7
acetamido	CNC(=O)NCNC(C)=O	CNC(=O)N[CH]NC(C)=O + [H]	95.0
hydroxy	CNC(=O)NCO	CNC(=O)N[CH]O + [H]	95.3
chloro	CNC(=O)NCCl	CNC(=O)N[CH]Cl + [H]	95.9
methoxy	CNC(=O)NCOC	CNC(=O)N[CH]OC + [H]	96.0
bromo	CNC(=O)NCBr	CNC(=O)N[CH]Br + [H]	96.7
acetoxy	CNC(=O)NCOC(C)=O	CNC(=O)N[CH]OC(C)=O + [H]	98.5
fluoro	CNC(=O)NCF	CNC(=O)N[CH]F + [H]	98.7